Bond dissociation enthalpies of CP(C)C1(C(F)(F)F)OCCC(Sc2cn[nH]c2F)CO1, calculated (isolated molecules, 298.15 K, from a machine-learned potential, ±0.7 kcal/mol)

| bond | radicals formed | bond dissociation enthalpy (kcal/mol) |
| --- | --- | --- |
| C-F | CP(C)C1(C(F)(F)F)OCCC(Sc2[c][nH]nc2)CO1 + [F] (fluorine atom) | 128.5 |
| C-F | CP(C)C1([C](F)F)OCCC(Sc2cn[nH]c2F)CO1 + [F] (fluorine atom) | 124.2 |
| C-H | CP(C)C1(C(F)(F)F)OCCC(Sc2[c]n[nH]c2F)CO1 + [H] (hydrogen atom) | 117.6 |
| C-H | CP(C)C1(C(F)(F)F)OC[CH]C(Sc2cn[nH]c2F)CO1 + [H] (hydrogen atom) | 100.3 |
| C-H | CP(C)C1(C(F)(F)F)O[CH]C(Sc2cn[nH]c2F)CCO1 + [H] (hydrogen atom) | 99.4 |
| C-H | CP(C)C1(C(F)(F)F)O[CH]CC(Sc2cn[nH]c2F)CO1 + [H] (hydrogen atom) | 99.3 |
| C-H | [CH2]P(C)C1(C(F)(F)F)OCCC(Sc2cn[nH]c2F)CO1 + [H] (hydrogen atom) | 97.6 |
| C-S | CP(C)C1(C(F)(F)F)OCCC([S])CO1 + Fc1[c]cn[nH]1 | 96.4 |
| N-H | CP(C)C1(C(F)(F)F)OCCC(SC2=C(F)[N]N=C2)CO1 + [H] (hydrogen atom) | 95.2 |
| C-H | CP(C)C1(C(F)(F)F)OCC[C](Sc2cn[nH]c2F)CO1 + [H] (hydrogen atom) | 95.0 |
| C-C | CP(C)[C]1OCCC(Sc2cn[nH]c2F)CO1 + F[C](F)F | 86.4 |
| C-P | [CH3] (methyl radical) + C[P]C1(C(F)(F)F)OCCC(Sc2cn[nH]c2F)CO1 | 74.1 |
| C-S | CP(C)C1(C(F)(F)F)OC[CH]CCO1 + Fc1[nH]ncc1[S] | 66.2 |
| C-P | C[P]C + Fc1[nH]ncc1SC1CCO[C](C(F)(F)F)OC1 | 65.0 |